## Conformers, computed (gas phase, atoms numbered as in the SMILES, hydrogens last, ±0.004 eV)

### CP(C)CO/C=C/[Si](C)(C)C

conformer: shape | relative energy (eV)
- 1: C1-P2-C4-O5 -51°; P2-C4-O5-C6 178°; C4-O5-C6-C7 0°; C6-C7-Si8-C9 -121° | 0.000
- 2: C1-P2-C4-O5 174°; P2-C4-O5-C6 178°; C4-O5-C6-C7 0°; C6-C7-Si8-C9 -1° | 0.058
- 3: C1-P2-C4-O5 -50°; P2-C4-O5-C6 100°; C4-O5-C6-C7 -4°; C6-C7-Si8-C9 -125° | 0.069
- 4: C1-P2-C4-O5 174°; P2-C4-O5-C6 81°; C4-O5-C6-C7 -2°; C6-C7-Si8-C9 121° | 0.084
- 5: C1-P2-C4-O5 50°; P2-C4-O5-C6 -100°; C4-O5-C6-C7 172°; C6-C7-Si8-C9 -2° | 0.091

### CP(C)CO/C=C\[Si](C)(C)C

- 1: C1-P2-C4-O5 -53°; P2-C4-O5-C6 171°; C4-O5-C6-C7 167°; C6-C7-Si8-C9 59° | 0.000
- 2: C1-P2-C4-O5 -49°; P2-C4-O5-C6 109°; C4-O5-C6-C7 -172°; C6-C7-Si8-C9 -52° | 0.017
- 3: C1-P2-C4-O5 70°; P2-C4-O5-C6 73°; C4-O5-C6-C7 -173°; C6-C7-Si8-C9 176° | 0.053
- 4: C1-P2-C4-O5 -170°; P2-C4-O5-C6 -72°; C4-O5-C6-C7 171°; C6-C7-Si8-C9 -174° | 0.053